Conformers, computed (gas phase, atoms numbered as in the SMILES, hydrogens last, ±0.4 kJ/mol):

C=CC[C@H]1C[N@@]1OC(F)(F)F:

| conformer | shape | energy above the lowest (kJ/mol) |
| --- | --- | --- |
| 1 | C1-C2-C3-C4 -118°; C2-C3-C4-C5 -150°; C5-N6-O7-C8 -157°; N6-O7-C8-F9 -180° | 0.0 |
| 2 | C1-C2-C3-C4 8°; C2-C3-C4-C5 -151°; C5-N6-O7-C8 -146°; N6-O7-C8-F9 180° | 0.1 |
| 3 | C1-C2-C3-C4 115°; C2-C3-C4-C5 90°; C5-N6-O7-C8 -178°; N6-O7-C8-F9 -60° | 1.3 |
| 4 | C1-C2-C3-C4 121°; C2-C3-C4-C5 -151°; C5-N6-O7-C8 -157°; N6-O7-C8-F9 -178° | 2.2 |
| 5 | C1-C2-C3-C4 -7°; C2-C3-C4-C5 92°; C5-N6-O7-C8 -152°; N6-O7-C8-F9 -179° | 2.6 |

C=CC[C@H]1CN1c1ccc(N)cc1:

| conformer | shape | energy above the lowest (kJ/mol) |
| --- | --- | --- |
| 1 | C1-C2-C3-C4 113°; C2-C3-C4-C5 -154°; C5-N6-C7-C8 -134°; C9-C10-N11-H24 -156° | 0.0 |
| 2 | C1-C2-C3-C4 117°; C2-C3-C4-C5 86°; C5-N6-C7-C8 57°; C9-C10-N11-H24 156° | 0.6 |
| 3 | C1-C2-C3-C4 -2°; C2-C3-C4-C5 88°; C5-N6-C7-C8 57°; C9-C10-N11-H24 154° | 1.7 |
| 4 | C1-C2-C3-C4 -117°; C2-C3-C4-C5 86°; C5-N6-C7-C8 55°; C9-C10-N11-H24 28° | 1.8 |
| 5 | C1-C2-C3-C4 119°; C2-C3-C4-C5 88°; C5-N6-C7-C8 144°; C9-C10-N11-H24 -28° | 6.3 |

C=CC[C@H]1CN1c1cccs1:

| conformer | shape | energy above the lowest (kJ/mol) |
| --- | --- | --- |
| 1 | C1-C2-C3-C4 112°; C2-C3-C4-C5 -152°; C5-N6-C7-C8 -116° | 0.0 |
| 2 | C1-C2-C3-C4 117°; C2-C3-C4-C5 89°; C5-N6-C7-C8 150° | 4.5 |
| 3 | C1-C2-C3-C4 -120°; C2-C3-C4-C5 -148°; C5-N6-C7-C8 -35° | 5.5 |
| 4 | C1-C2-C3-C4 8°; C2-C3-C4-C5 -152°; C5-N6-C7-C8 -36° | 5.9 |
| 5 | C1-C2-C3-C4 116°; C2-C3-C4-C5 87°; C5-N6-C7-C8 -35° | 7.1 |

C=CC[N@]1C[C@H]1Br:

| conformer | shape | energy above the lowest (kJ/mol) |
| --- | --- | --- |
| 1 | C1-C2-C3-N4 1°; C2-C3-N4-C5 155° | 0.0 |
| 2 | C1-C2-C3-N4 123°; C2-C3-N4-C5 -87° | 1.4 |
| 3 | C1-C2-C3-N4 -123°; C2-C3-N4-C5 153° | 1.5 |
| 4 | C1-C2-C3-N4 -3°; C2-C3-N4-C5 -88° | 2.0 |
| 5 | C1-C2-C3-N4 127°; C2-C3-N4-C5 154° | 5.7 |